Isomers of C5H5F3N4O3, computed (gas phase, 298.15 K, from a machine-learned potential, ±0.2 kcal/mol)

isomer: enthalpy above the lowest of these (kcal/mol)
- COc1nc(OC(F)(F)F)n(/C=N\O)n1: 0.0
- COc1nc(OC(F)(F)F)n(/C=N/O)n1: 0.1